Conformers (calculated, gas phase, atoms numbered as in the SMILES, hydrogens last, ±0.4 kJ/mol)

O=C(Cn1cccc1)[C@@H]1[C@@H]2CC[C@@H](OC(F)(F)F)[C@@H]21

conformer: shape | relative energy (kJ/mol)
- 1: O1-C2-C3-N4 162°; C2-C3-N4-C5 87°; O1-C2-C9-C10 90°; C12-C13-O14-C15 -147°; C13-O14-C15-F16 -177° | 0.00
- 2: O1-C2-C3-N4 -142°; C2-C3-N4-C5 -95°; O1-C2-C9-C10 85°; C12-C13-O14-C15 -146°; C13-O14-C15-F16 64° | 1.17
- 3: O1-C2-C3-N4 136°; C2-C3-N4-C5 93°; O1-C2-C9-C10 -12°; C12-C13-O14-C15 -148°; C13-O14-C15-F16 63° | 1.39
- 4: O1-C2-C3-N4 -160°; C2-C3-N4-C5 79°; O1-C2-C9-C10 -21°; C12-C13-O14-C15 -148°; C13-O14-C15-F16 64° | 1.87

O=C(Cn1cccc1)[C@@H]1[C@@H]2CC[C@H](OC(F)(F)F)[C@@H]21

- 1: O1-C2-C3-N4 -157°; C2-C3-N4-C5 77°; O1-C2-C9-C10 -15°; C12-C13-O14-C15 148°; C13-O14-C15-F16 174° | 0.00
- 2: O1-C2-C3-N4 -163°; C2-C3-N4-C5 80°; O1-C2-C9-C10 -18°; C12-C13-O14-C15 89°; C13-O14-C15-F16 -176° | 0.30
- 3: O1-C2-C3-N4 -160°; C2-C3-N4-C5 -88°; O1-C2-C9-C10 -18°; C12-C13-O14-C15 86°; C13-O14-C15-F16 -57° | 0.31

O=C(Cn1cccn1)[C@@H]1CCCCN1

- 1: O1-C2-C3-N4 -134°; C2-C3-N4-C5 78°; O1-C2-C9-C10 -6°; C2 on C9 equatorial; hydrogen bond N14-H···N8 2.21 Å | 0.00
- 2: O1-C2-C3-N4 154°; C2-C3-N4-C5 -78°; O1-C2-C9-C10 98°; C2 on C9 equatorial | 0.87
- 3: O1-C2-C3-N4 -82°; C2-C3-N4-C5 110°; O1-C2-C9-C10 -72°; C2 on C9 equatorial; hydrogen bond N14-H···N8 2.22 Å | 2.45
- 4: O1-C2-C3-N4 144°; C2-C3-N4-C5 126°; O1-C2-C9-C10 128°; C2 on C9 equatorial | 5.67
- 5: O1-C2-C3-N4 162°; C2-C3-N4-C5 103°; O1-C2-C9-C10 97°; C2 on C9 equatorial | 5.79

O=C(Cn1ccnc1)[C@@H]1C[C@H]2CCCS[C@@H]2C1

- 1: O1-C2-C3-N4 -149°; C2-C3-N4-C5 69°; O1-C2-C9-C10 12°; C10 on C11 equatorial; C17 on C16 equatorial | 0.00
- 2: O1-C2-C3-N4 159°; C2-C3-N4-C5 -76°; O1-C2-C9-C10 102°; C10 on C11 equatorial; C17 on C16 equatorial | 1.03
- 3: O1-C2-C3-N4 143°; C2-C3-N4-C5 -80°; O1-C2-C9-C10 20°; C10 on C11 equatorial; C17 on C16 equatorial | 1.36
- 4: O1-C2-C3-N4 -153°; C2-C3-N4-C5 -99°; O1-C2-C9-C10 13°; C10 on C11 equatorial; C17 on C16 equatorial | 1.79
- 5: O1-C2-C3-N4 162°; C2-C3-N4-C5 89°; O1-C2-C9-C10 98°; C10 on C11 equatorial; C17 on C16 equatorial | 2.72

O=C(Cn1ccnn1)Nc1cccnc1

- 1: O1-C2-C3-N4 -144°; C2-C3-N4-C5 102°; O1-C2-N9-C10 2°; C2-N9-C10-C11 -1°; hydrogen bond N9-H···N8 2.10 Å | 0.00
- 2: O1-C2-C3-N4 -144°; C2-C3-N4-C5 105°; O1-C2-N9-C10 1°; C2-N9-C10-C11 -178°; hydrogen bond N9-H···N8 2.07 Å | 3.78

O=C(Cn1ccnn1)c1ccc2ccccc2n1

- 1: O1-C2-C3-N4 -7°; C2-C3-N4-C5 67°; O1-C2-C9-C10 3° | 0.00
- 2: O1-C2-C3-N4 127°; C2-C3-N4-C5 127°; O1-C2-C9-C10 -19° | 5.41
- 3: O1-C2-C3-N4 -126°; C2-C3-N4-C5 -115°; O1-C2-C9-C10 21° | 5.58
- 4: O1-C2-C3-N4 111°; C2-C3-N4-C5 -51°; O1-C2-C9-C10 -6° | 6.86